Bonds broken and formed (computed, isolated molecules, 298.15 K, bond dissociation enthalpies in kcal/mol, from a machine-learned potential, ±0.5 kcal/mol)

CSCOC(=O)C(N)C(C)C + chlorine (ClCl) -> hydrogen chloride (Cl) + CSCOC(=O)C(N)C(C)(C)Cl; broken H-C in CSCOC(=O)C(N)C(C)C 97.3, Cl-Cl in chlorine (ClCl) 57.8; formed H-Cl in hydrogen chloride (Cl) 103.0, C-Cl in CSCOC(=O)C(N)C(C)(C)Cl 84.2; ΔH 155.1 - 187.2 = -32.1 kcal/mol

CC(O)(O)C1CC1 + hydrogen chloride (Cl) -> chlorocyclopropane (ClC1CC1) + CC(O)O; broken C-C in CC(O)(O)C1CC1 98.2, Cl-H in hydrogen chloride (Cl) 103.0; formed C-Cl in chlorocyclopropane (ClC1CC1) 91.7, C-H in CC(O)O 95.9; ΔH 201.2 - 187.6 = 13.6 kcal/mol